Heats of reaction (computed, isolated molecules, 298.15 K, ±0.6 kcal/mol)

{"reaction": "C=CC(COC)OC=CC1CCC1 + BrBr → C=CC(COC)OC(Br)C(Br)C1CCC1", "heat_of_reaction_kcal_per_mol": -30.9, "gibbs_energy_of_reaction_kcal_per_mol": -18.5}
{"reaction": "C=CC(COC)OC=CC1CCC1 + BrBr → COCC(OC=CC1CCC1)C(Br)CBr", "heat_of_reaction_kcal_per_mol": -27.0, "gibbs_energy_of_reaction_kcal_per_mol": -14.4}
{"reaction": "NCNCBr + ClCl → NCNC(Cl)Br + Cl", "heat_of_reaction_kcal_per_mol": -25.9, "gibbs_energy_of_reaction_kcal_per_mol": -25.3}
{"reaction": "NCNCBr + Cl → NCNCCl + Br", "heat_of_reaction_kcal_per_mol": 2.7, "gibbs_energy_of_reaction_kcal_per_mol": 2.7}